## Computed enthalpies of isomers (isolated molecules, 298.15 K)

### C13H23N (±1 kJ/mol)

isomer: ΔH relative to the lowest isomer listed (kJ/mol)
C1CC[C@H]2N[C@H]3CCCC[C@H]3C[C@@H]2C1: 0.0
C1CC[C@H]2N[C@H]3CCCC[C@@H]3C[C@@H]2C1: 14.5
C1CC[C@H]2N[C@@H]3CCCC[C@H]3C[C@@H]2C1: 17.1
C1CC[C@H]2N[C@H]3CCCC[C@H]3C[C@H]2C1: 43.9

### C9H14O2S (±0.9 kJ/mol)

CS[C@H]1C[C@H](C(C)=O)CCC1=O: 0.0
CS[C@H]1C[C@@H](C(C)=O)CCC1=O: 10.5

### C12H12BrF2N3O2S3 (±1.4 kJ/mol)

CS(=O)(=O)[C@H](Br)[C@H]1S[C@@H](C(F)F)[C@H](/N=N/c2cccs2)[C@@H]1C#N: 0.0
CS(=O)(=O)[C@H](Br)[C@H]1S[C@H](C(F)F)[C@H](/N=N/c2cccs2)[C@@H]1C#N: 3.9

### C16H16OS (±3 kJ/mol)

CSc1cccc(C(=O)CCc2ccccc2)c1: 0.0
COc1ccc(/C=C/c2cccc(SC)c2)cc1: 80.1

### C9H14N2O (±0.9 kJ/mol)

C[C@H](C#N)N1CCC[C@@H](C=O)C1: 0.0
C[C@H](C#N)N1CCC[C@H](C=O)C1: 0.4

### C9H10N2O2S (±1 kJ/mol)

C[S@](=O)/C=N\C(=O)Cc1ccncc1: 0.0
C[S@](=O)/C=N/C(=O)Cc1ccncc1: 10.3